One bond to hydrogen stretched or pressed: computed positions (Å) and forces (eV/Å, ±0.009); atoms in the order of the SMILES, hydrogens last

molecule                              bond    relaxed length (Å)  length (Å)  force on H, away from its neighbour (eV/Å)  energy above the relaxed shape (eV)
O=[N+]([O-])c1ccc(/C(=C/Br)C2CC2)cc1  C9–H18  1.08                0.95        6.80                                        0.39

O=[N+]([O-])c1ccc(/C(=C/Br)C2CC2)cc1:

25
positions, forces
O 0.53 -4.85 -1.16 0.00 0.02 0.01
N -0.41 -4.20 -0.72 0.02 -0.03 -0.01
O -1.54 -4.63 -0.57 -0.02 0.01 0.00
C -0.16 -2.81 -0.35 0.00 0.00 0.00
C -1.21 -2.03 0.10 -0.03 -0.02 -0.01
C -0.97 -0.71 0.43 -0.01 0.03 0.01
C 0.32 -0.17 0.35 0.01 0.00 0.01
C 0.56 1.23 0.76 -0.06 0.14 -0.01
C 1.69 1.52 1.42 -4.65 4.48 -1.68
Br 2.11 3.24 2.03 0.00 0.02 -0.01
C -0.48 2.26 0.49 0.00 -0.05 0.03
C -1.25 2.25 -0.80 -0.02 -0.01 -0.03
C -0.22 3.31 -0.56 0.01 0.03 -0.02
C 1.36 -0.98 -0.12 -0.03 -0.01 0.00
C 1.13 -2.31 -0.47 0.01 0.01 0.00
H -2.20 -2.46 0.17 0.02 0.01 0.00
H -1.78 -0.09 0.78 0.01 -0.01 -0.01
H 2.34 0.87 1.65 4.71 -4.61 1.68
H -1.01 2.61 1.37 0.01 0.00 -0.01
H -1.01 1.48 -1.52 0.00 0.01 0.01
H -2.29 2.53 -0.77 0.00 0.00 0.00
H 0.71 3.24 -1.10 0.00 0.00 0.00
H -0.55 4.32 -0.35 0.01 -0.01 0.00
H 2.35 -0.57 -0.23 0.02 0.01 0.01
H 1.92 -2.94 -0.84 0.00 0.00 0.00